Calculated positions (Å), displacements from the relaxed shape (Å), forces (eV/Å, ±0.009) and work on the way back, half of force times distance (eV), distorted molecules. Atoms in the order of the SMILES, hydrogens last

C=C(Cl)/C=C\c1ccc(Cl)cc1

Positions:
C1 2.425 -1.095 -0.162
C2 1.310 -2.415 -0.250
Cl3 1.830 -3.394 -1.381
C4 0.393 -2.319 0.625
C5 -0.554 -1.416 0.917
C6 -0.705 -0.053 0.380
C7 -0.489 0.246 -0.969
C8 -0.660 1.536 -1.448
C9 -1.051 2.542 -0.571
Cl10 -1.262 4.152 -1.167
C11 -1.290 2.271 0.767
C12 -1.124 0.971 1.232
H13 2.260 -0.314 0.566
H14 3.276 -1.031 -0.821
H15 0.314 -3.307 1.064
H16 -1.306 -1.715 1.638
H17 -0.198 -0.540 -1.651
H18 -0.502 1.763 -2.491
H19 -1.607 3.061 1.429
H20 -1.318 0.752 2.273

Displacements:
C1 0.000 0.000 0.000
C2 -0.257 -0.304 -0.021
Cl3 0.000 0.000 0.000
C4 0.000 0.000 0.000
C5 0.000 0.000 0.000
C6 0.000 0.000 0.000
C7 0.000 0.000 0.000
C8 0.000 0.000 0.000
C9 0.000 0.000 0.000
Cl10 0.000 0.000 0.000
C11 0.000 0.000 0.000
C12 0.000 0.000 0.000
H13 0.000 0.000 0.000
H14 0.000 0.000 0.000
H15 0.000 0.000 0.000
H16 0.000 0.000 0.000
H17 0.000 0.000 0.000
H18 0.000 0.000 0.000
H19 0.000 0.000 0.000
H20 0.000 0.000 0.000

Forces:
C1 -3.810 -3.862 -0.181
C2 11.189 9.974 -3.169
Cl3 0.328 -3.581 -2.496
C4 -6.341 -2.464 4.677
C5 -0.384 0.727 0.365
C6 -0.031 -0.159 -0.102
C7 -0.027 0.070 -0.043
C8 -0.002 -0.067 -0.006
C9 -0.008 0.011 0.027
Cl10 0.003 0.016 -0.003
C11 -0.001 -0.008 -0.026
C12 -0.005 -0.010 -0.022
H13 -0.182 -0.153 0.127
H14 -0.028 -0.344 -0.154
H15 -0.980 -0.296 0.765
H16 0.247 0.123 0.215
H17 0.025 0.015 0.009
H18 0.002 0.007 -0.007
H19 -0.002 0.010 0.011
H20 0.008 -0.008 0.016

Work:
C1 0.000
C2 2.921
Cl3 0.000
C4 0.000
C5 0.000
C6 0.000
C7 0.000
C8 0.000
C9 0.000
Cl10 0.000
C11 0.000
C12 0.000
H13 0.000
H14 0.000
H15 0.000
H16 0.000
H17 0.000
H18 0.000
H19 0.000
H20 0.000

Sum of the work: 2.921 eV. Energy above the relaxed shape: 3.755 eV

NC(=O)C(=O)C(=O)CCO

Positions:
N1 0.427 1.599 2.487
C2 -0.229 1.369 1.244
O3 -1.243 1.197 0.847
C4 0.907 0.610 0.378
O5 2.087 0.352 0.996
C6 0.570 0.377 -0.960
O7 0.611 1.618 -1.788
C8 0.321 -1.103 -1.466
C9 -0.829 -1.738 -0.609
O10 -1.926 -1.066 -0.880
H11 1.265 1.831 2.856
H12 -0.359 2.218 3.080
H13 1.341 -1.538 -1.554
H14 0.349 -0.903 -2.623
H15 -0.508 -1.573 0.372
H16 -0.874 -2.601 -1.061
H17 -1.972 -0.242 -0.471

Displacements:
N1 0.116 -0.171 0.096
C2 -0.112 0.147 -0.004
O3 0.031 0.048 -0.023
C4 -0.089 0.008 -0.024
O5 0.008 0.017 0.133
C6 -0.085 -0.012 0.115
O7 -0.024 0.231 -0.032
C8 -0.086 -0.094 0.080
C9 -0.067 -0.100 0.172
O10 0.047 -0.104 0.128
H11 -0.017 0.138 0.219
H12 -0.005 0.077 0.036
H13 0.030 0.058 -0.192
H14 0.151 0.079 -0.011
H15 0.021 0.115 0.083
H16 0.022 0.058 0.068
H17 -0.005 -0.086 0.005

Forces:
N1 -10.320 2.702 1.107
C2 15.392 -1.999 3.020
O3 -11.557 0.186 -2.141
C4 5.930 1.508 5.992
O5 -5.839 0.767 -3.773
C6 0.588 3.590 -7.247
O7 -0.422 -7.233 4.802
C8 2.539 3.713 -2.390
C9 3.748 4.399 -1.236
O10 -4.021 -0.483 -1.628
H11 3.668 0.536 -0.243
H12 2.665 -2.274 -1.540
H13 -0.389 -0.315 1.499
H14 -1.839 -0.666 1.754
H15 0.459 -1.059 1.819
H16 -0.621 -5.369 -0.881
H17 0.019 1.997 1.085

Work:
N1 0.776
C2 1.015
O3 0.150
C4 0.330
O5 0.268
C6 0.463
O7 0.907
C8 0.379
C9 0.452
O10 0.174
H11 0.021
H12 0.122
H13 0.159
H14 0.175
H15 -0.019
H16 0.192
H17 0.083

Sum of the work: 5.647 eV. Energy above the relaxed shape: 6.431 eV

O=C/C=C\[C@@H](O)C(F)F

Positions:
O1 1.061 -1.606 -1.424
C2 0.411 -0.906 -2.188
C3 -0.310 0.363 -1.746
C4 -0.413 0.642 -0.371
C5 0.012 -0.068 0.582
O6 1.447 -0.337 0.977
C7 -0.298 0.530 2.062
F8 -1.720 0.545 2.033
F9 -0.223 1.897 2.072
H10 0.444 -1.347 -3.143
H11 -0.422 1.025 -2.452
H12 -0.870 1.573 -0.315
H13 -0.165 -1.143 0.885
H14 1.861 -0.651 0.142
H15 -0.245 0.020 2.818

Displacements:
O1 -0.013 0.089 -0.004
C2 -0.007 0.058 -0.047
C3 -0.079 0.080 -0.030
C4 0.000 -0.010 0.067
C5 -0.032 0.072 -0.182
O6 0.004 -0.114 0.096
C7 0.147 0.027 0.020
F8 0.086 0.049 -0.017
F9 -0.168 0.099 -0.034
H10 0.166 -0.113 0.056
H11 0.189 0.112 0.058
H12 0.059 -0.010 -0.070
H13 0.239 -0.005 0.163
H14 0.143 0.171 -0.033
H15 -0.165 0.031 -0.109

Forces:
O1 -0.004 0.385 0.725
C2 0.126 0.165 1.953
C3 2.572 -4.900 4.990
C4 -2.657 4.274 -12.427
C5 5.110 -7.565 14.957
O6 1.363 1.049 -2.536
C7 -6.136 6.765 -11.528
F8 -1.146 -1.267 -0.086
F9 2.688 -0.450 0.832
H10 -0.856 0.489 -2.078
H11 -1.402 3.612 -3.457
H12 -0.701 1.542 1.263
H13 -1.726 0.839 -1.824
H14 -0.231 -0.006 0.853
H15 3.001 -4.933 8.362

Work:
O1 -0.016
C2 0.042
C3 0.372
C4 0.438
C5 1.715
O6 0.179
C7 0.475
F8 0.080
F9 0.262
H10 0.157
H11 0.030
H12 0.073
H13 0.357
H14 0.031
H15 0.780

Sum of the work: 4.975 eV. Energy above the relaxed shape: 4.882 eV

N#C/C=C\[C@@H]1C[C@@H]1c1ccc(C(F)(F)F)cc1

Positions:
N1 4.176 3.047 -1.729
C2 3.036 2.839 -1.736
C3 1.826 2.323 -1.708
C4 1.141 1.334 -1.620
C5 1.955 0.125 -1.490
C6 1.430 -1.170 -2.072
C7 1.469 -1.005 -0.591
C8 0.222 -0.849 0.209
C9 -0.952 -1.514 -0.131
C10 -2.102 -1.369 0.640
C11 -2.077 -0.555 1.763
C12 -3.310 -0.354 2.589
F13 -4.238 -1.284 2.350
F14 -3.039 -0.385 3.900
F15 -3.878 0.837 2.344
C16 -0.909 0.116 2.119
C17 0.231 -0.032 1.345
H18 0.976 3.431 -1.831
H19 0.064 1.212 -1.616
H20 3.025 0.277 -1.519
H21 2.146 -1.830 -2.539
H22 0.466 -1.120 -2.557
H23 2.269 -1.519 -0.075
H24 -0.968 -2.158 -0.999
H25 -3.007 -1.892 0.372
H26 -0.894 0.747 2.997
H27 1.138 0.492 1.614

Displacements:
N1 0.000 0.000 0.000
C2 0.000 0.000 0.000
C3 0.196 -0.255 0.028
C4 0.000 0.000 0.000
C5 0.000 0.000 0.000
C6 0.000 0.000 0.000
C7 0.000 0.000 0.000
C8 0.000 0.000 0.000
C9 0.000 0.000 0.000
C10 0.000 0.000 0.000
C11 0.000 0.000 0.000
C12 0.000 0.000 0.000
F13 0.000 0.000 0.000
F14 0.000 0.000 0.000
F15 0.000 0.000 0.000
C16 0.000 0.000 0.000
C17 0.000 0.000 0.000
H18 0.000 0.000 0.000
H19 0.000 0.000 0.000
H20 0.000 0.000 0.000
H21 0.000 0.000 0.000
H22 0.000 0.000 0.000
H23 0.000 0.000 0.000
H24 0.000 0.000 0.000
H25 0.000 0.000 0.000
H26 0.000 0.000 0.000
H27 0.000 0.000 0.000

Forces:
N1 0.335 0.681 -0.065
C2 4.523 -0.405 0.132
C3 -3.840 13.073 -1.383
C4 -3.240 -9.353 0.893
C5 -0.467 -1.600 0.186
C6 0.151 -0.044 -0.048
C7 0.093 -0.019 0.038
C8 0.058 0.012 0.002
C9 -0.021 0.018 0.014
C10 -0.002 -0.005 -0.011
C11 0.020 -0.005 -0.006
C12 -0.022 0.014 0.012
F13 -0.002 -0.009 0.003
F14 -0.001 -0.004 -0.007
F15 0.004 0.004 -0.002
C16 0.025 0.001 -0.009
C17 -0.041 -0.003 -0.006
H18 2.384 -2.727 0.308
H19 0.166 0.457 -0.044
H20 -0.040 -0.008 -0.007
H21 -0.044 -0.030 0.013
H22 -0.018 -0.005 -0.023
H23 -0.018 -0.036 0.003
H24 0.000 -0.005 -0.006
H25 0.000 0.000 0.005
H26 -0.004 0.000 0.002
H27 0.002 -0.004 0.002

Work:
N1 0.000
C2 0.000
C3 2.062
C4 0.000
C5 0.000
C6 0.000
C7 0.000
C8 0.000
C9 0.000
C10 0.000
C11 0.000
C12 0.000
F13 0.000
F14 0.000
F15 0.000
C16 0.000
C17 0.000
H18 0.000
H19 0.000
H20 0.000
H21 0.000
H22 0.000
H23 0.000
H24 0.000
H25 0.000
H26 0.000
H27 0.000

Sum of the work: 2.062 eV. Energy above the relaxed shape: 2.527 eV